## Bond lengths and angles, calculated (isolated molecules, atoms numbered as in the SMILES, hydrogens last)

### N#Cc1cc(C(N)=O)no1

| bond | length (Å) |
| --- | --- |
| N1#C2 | 1.157 |
| C2-C3 | 1.421 |
| C3:C4 | 1.355 |
| C4:C5 | 1.417 |
| C5-C6 | 1.493 |
| C6-N7 | 1.348 |
| C6=O8 | 1.214 |
| C5:N9 | 1.310 |
| N9:O10 | 1.376 |
| O10:C3 | 1.353 |

| angle | value (degrees) |
| --- | --- |
| N1-C2-C3 | 179.0 |
| C2-C3-C4 | 132.2 |
| C2-C3-O10 | 116.9 |
| C4-C3-O10 | 110.9 |
| C3-C4-C5 | 102.7 |
| C4-C5-C6 | 126.3 |
| C4-C5-N9 | 112.0 |
| C6-C5-N9 | 121.7 |
| C5-C6-N7 | 114.7 |
| C5-C6-O8 | 120.0 |
| N7-C6-O8 | 125.2 |
| C5-N9-O10 | 106.4 |
| N9-O10-C3 | 108.0 |

### CN(C)C1=C[C@H](N(C)C)C1

| bond | length (Å) |
| --- | --- |
| C1-N2 | 1.446 |
| N2-C3 | 1.449 |
| N2-C4 | 1.371 |
| C4=C5 | 1.350 |
| C5-C6 | 1.512 |
| C6-N7 | 1.452 |
| N7-C8 | 1.451 |
| N7-C9 | 1.451 |
| C6-C10 | 1.560 |
| C10-C4 | 1.509 |

| angle | value (degrees) |
| --- | --- |
| C1-N2-C3 | 114.7 |
| C1-N2-C4 | 114.8 |
| C3-N2-C4 | 116.3 |
| N2-C4-C5 | 135.4 |
| N2-C4-C10 | 129.3 |
| C5-C4-C10 | 95.1 |
| C4-C5-C6 | 92.8 |
| C5-C6-N7 | 117.1 |
| C5-C6-C10 | 86.9 |
| N7-C6-C10 | 114.3 |
| C6-N7-C8 | 110.3 |
| C6-N7-C9 | 109.8 |
| C8-N7-C9 | 110.0 |
| C6-C10-C4 | 85.1 |

### CC(C)C/C=C/[C@H]1CO1

| bond | length (Å) |
| --- | --- |
| C1-C2 | 1.523 |
| C2-C3 | 1.523 |
| C2-C4 | 1.533 |
| C4-C5 | 1.495 |
| C5=C6 | 1.333 |
| C6-C7 | 1.480 |
| C7-C8 | 1.468 |
| C8-O9 | 1.429 |
| O9-C7 | 1.425 |

| angle | value (degrees) |
| --- | --- |
| C1-C2-C3 | 110.6 |
| C1-C2-C4 | 110.1 |
| C3-C2-C4 | 111.3 |
| C2-C4-C5 | 113.3 |
| C4-C5-C6 | 124.7 |
| C5-C6-C7 | 123.6 |
| C6-C7-C8 | 121.6 |
| C6-C7-O9 | 117.0 |
| C8-C7-O9 | 59.2 |
| C7-C8-O9 | 58.9 |
| C8-O9-C7 | 61.9 |